Bond lengths and angles, computed (isolated molecules, atoms numbered as in the SMILES, hydrogens last)

C#CC[C@@H]1N[C@@H]1C(=C)C

bond,length (Å)
C1#C2,1.205
C2-C3,1.463
C3-C4,1.508
C4-N5,1.466
N5-C6,1.468
C6-C7,1.486
C7=C8,1.333
C7-C9,1.499
C6-C4,1.488

angle,value (degrees)
C1-C2-C3,178.4
C2-C3-C4,111.6
C3-C4-N5,115.5
C3-C4-C6,121.7
N5-C4-C6,59.6
C4-N5-C6,60.9
N5-C6-C7,118.4
N5-C6-C4,59.5
C7-C6-C4,122.6
C6-C7-C8,121.9
C6-C7-C9,114.6
C8-C7-C9,123.4

C#CC[C@@H]1N[C@H]1C(=C)C

bond,length (Å)
C1#C2,1.205
C2-C3,1.461
C3-C4,1.515
C4-N5,1.464
N5-C6,1.470
C6-C7,1.485
C7=C8,1.333
C7-C9,1.499
C6-C4,1.482

angle,value (degrees)
C1-C2-C3,178.0
C2-C3-C4,113.3
C3-C4-N5,120.8
C3-C4-C6,122.2
N5-C4-C6,59.9
C4-N5-C6,60.7
N5-C6-C7,118.1
N5-C6-C4,59.4
C7-C6-C4,121.1
C6-C7-C8,121.8
C6-C7-C9,114.8
C8-C7-C9,123.4

C#CC[C@@H]1N[C@@H]1C(=O)O

bond,length (Å)
C1#C2,1.205
C2-C3,1.462
C3-C4,1.510
C4-N5,1.454
N5-C6,1.469
C6-C7,1.481
C7=O8,1.207
C7-O9,1.342
C6-C4,1.492

angle,value (degrees)
C1-C2-C3,178.3
C2-C3-C4,111.3
C3-C4-N5,121.1
C3-C4-C6,122.4
N5-C4-C6,59.8
C4-N5-C6,61.4
N5-C6-C7,117.4
N5-C6-C4,58.8
C7-C6-C4,118.5
C6-C7-O8,125.0
C6-C7-O9,111.8
O8-C7-O9,123.2

C#CC[C@@H]1N[C@H]1C(C)=O

bond,length (Å)
C1#C2,1.205
C2-C3,1.462
C3-C4,1.508
C4-N5,1.452
N5-C6,1.467
C6-C7,1.492
C7-C8,1.501
C7=O9,1.214
C6-C4,1.489

angle,value (degrees)
C1-C2-C3,178.2
C2-C3-C4,111.6
C3-C4-N5,116.2
C3-C4-C6,119.8
N5-C4-C6,59.8
C4-N5-C6,61.3
N5-C6-C7,117.3
N5-C6-C4,58.8
C7-C6-C4,115.7
C6-C7-C8,116.7
C6-C7-O9,120.4
C8-C7-O9,123.0

C#CC[C@@H]1N[C@H]1C(F)(F)F

bond,length (Å)
C1#C2,1.205
C2-C3,1.461
C3-C4,1.515
C4-N5,1.463
N5-C6,1.463
C6-C7,1.495
C7-F8,1.332
C7-F9,1.342
C7-F10,1.336
C6-C4,1.473

angle,value (degrees)
C1-C2-C3,177.4
C2-C3-C4,113.0
C3-C4-N5,120.9
C3-C4-C6,120.7
N5-C4-C6,59.8
C4-N5-C6,60.5
N5-C6-C7,115.6
N5-C6-C4,59.8
C7-C6-C4,121.0
C6-C7-F8,112.7
C6-C7-F9,110.2
C6-C7-F10,111.5
F8-C7-F9,107.5
F8-C7-F10,107.6

C#CC[C@@H]1N[C@@H]1C(N)=O

bond,length (Å)
C1#C2,1.205
C2-C3,1.462
C3-C4,1.508
C4-N5,1.463
N5-C6,1.470
C6-C7,1.501
C7-N8,1.353
C7=O9,1.217
C6-C4,1.485

angle,value (degrees)
C1-C2-C3,178.7
C2-C3-C4,111.3
C3-C4-N5,117.1
C3-C4-C6,122.5
N5-C4-C6,59.8
C4-N5-C6,60.8
N5-C6-C7,117.1
N5-C6-C4,59.4
C7-C6-C4,121.8
C6-C7-N8,114.7
C6-C7-O9,120.9
N8-C7-O9,124.4